Computed proton affinities (isolated molecules, 298.15 K, ±2 kJ/mol)

CC(C)CC=NCc1ccccc1

ion formed: atom, proton affinity (kJ/mol)
CC(C)CC=[NH+]Cc1ccccc1: N, 965.6

CC(C)CN=CCBr

CC(C)C[NH+]=CCBr: N, 934.6